Conformers (calculated, gas phase, atoms numbered as in the SMILES, hydrogens last, machine-learned potential, ±0.1 kcal/mol):

**c1c[nH]c(CCC[C@H]2CC[C@@H]3NCSc4cccnc4[C@H]3C2)c1**

| conformer | shape | relative energy (kcal/mol) |
| --- | --- | --- |
| 1 | N3-C4-C5-C6 -67°; C4-C5-C6-C7 -178°; C5-C6-C7-C8 -175°; C6-C7-C8-C9 177°; C7 on C8 equatorial; N12 on C11 equatorial; C20 on C21 equatorial | 0.00 |
| 2 | N3-C4-C5-C6 70°; C4-C5-C6-C7 -179°; C5-C6-C7-C8 178°; C6-C7-C8-C9 66°; C7 on C8 equatorial; N12 on C11 equatorial; C20 on C21 equatorial | 0.01 |
| 3 | N3-C4-C5-C6 -76°; C4-C5-C6-C7 -180°; C5-C6-C7-C8 -178°; C6-C7-C8-C9 172°; C7 on C8 equatorial; N12 on C11 equatorial; C20 on C21 equatorial | 0.04 |
| 4 | N3-C4-C5-C6 158°; C4-C5-C6-C7 -68°; C5-C6-C7-C8 -176°; C6-C7-C8-C9 173°; C7 on C8 equatorial; N12 on C11 equatorial; C20 on C21 equatorial | 0.18 |
| 5 | N3-C4-C5-C6 -157°; C4-C5-C6-C7 69°; C5-C6-C7-C8 -171°; C6-C7-C8-C9 -59°; C7 on C8 equatorial; N12 on C11 equatorial; C20 on C21 equatorial | 0.86 |

**c1c[nH]c(CCC[C@H]2CC[C@@H]3NCSc4cccnc4[C@@H]3C2)c1**

| conformer | shape | relative energy (kcal/mol) |
| --- | --- | --- |
| 1 | N3-C4-C5-C6 -108°; C4-C5-C6-C7 62°; C5-C6-C7-C8 -79°; C6-C7-C8-C9 179° | 0.00 |
| 2 | N3-C4-C5-C6 -170°; C4-C5-C6-C7 179°; C5-C6-C7-C8 177°; C6-C7-C8-C9 64°; C7 on C8 equatorial; N12 on C11 equatorial; C20 on C21 axial | 0.17 |
| 3 | N3-C4-C5-C6 -64°; C4-C5-C6-C7 -65°; C5-C6-C7-C8 175°; C6-C7-C8-C9 -68°; C7 on C8 equatorial; N12 on C11 equatorial; C20 on C21 axial | 0.85 |
| 4 | N3-C4-C5-C6 72°; C4-C5-C6-C7 -178°; C5-C6-C7-C8 60°; C6-C7-C8-C9 135°; C7 on C8 equatorial; N12 on C11 equatorial; C20 on C21 axial | 1.26 |
| 5 | N3-C4-C5-C6 -150°; C4-C5-C6-C7 67°; C5-C6-C7-C8 180°; C6-C7-C8-C9 -63°; C7 on C8 equatorial; N12 on C11 equatorial; C20 on C21 axial | 1.50 |

**c1c[nH]c(CCCC2CCCCC2)c1**

| conformer | shape | relative energy (kcal/mol) |
| --- | --- | --- |
| 1 | N3-C4-C5-C6 -65°; C4-C5-C6-C7 -60°; C5-C6-C7-C8 -177°; C6-C7-C8-C9 172°; C7 on C8 equatorial | 0.00 |
| 2 | N3-C4-C5-C6 57°; C4-C5-C6-C7 62°; C5-C6-C7-C8 -77°; C6-C7-C8-C9 174°; C7 on C8 equatorial | 0.07 |
| 3 | N3-C4-C5-C6 -96°; C4-C5-C6-C7 57°; C5-C6-C7-C8 61°; C6-C7-C8-C9 -175°; C7 on C8 equatorial | 0.26 |
| 4 | N3-C4-C5-C6 -100°; C4-C5-C6-C7 62°; C5-C6-C7-C8 -174°; C6-C7-C8-C9 176°; C7 on C8 equatorial | 0.31 |
| 5 | N3-C4-C5-C6 -66°; C4-C5-C6-C7 177°; C5-C6-C7-C8 58°; C6-C7-C8-C9 57°; C7 on C8 equatorial | 0.53 |

**c1c[nH]c(CCC[C@H]2CCCN2)c1**

| conformer | shape | relative energy (kcal/mol) |
| --- | --- | --- |
| 1 | N3-C4-C5-C6 -80°; C4-C5-C6-C7 52°; C5-C6-C7-C8 71°; C6-C7-C8-C9 176°; hydrogen bond N3-H···N12 2.07 Å | 0.00 |
| 2 | N3-C4-C5-C6 -20°; C4-C5-C6-C7 -61°; C5-C6-C7-C8 143°; C6-C7-C8-C9 -173°; hydrogen bond N3-H···N12 2.03 Å | 0.50 |
| 3 | N3-C4-C5-C6 -33°; C4-C5-C6-C7 -60°; C5-C6-C7-C8 142°; C6-C7-C8-C9 171° | 1.82 |
| 4 | N3-C4-C5-C6 -50°; C4-C5-C6-C7 -61°; C5-C6-C7-C8 164°; C6-C7-C8-C9 174° | 2.61 |
| 5 | N3-C4-C5-C6 -62°; C4-C5-C6-C7 -54°; C5-C6-C7-C8 -58°; C6-C7-C8-C9 -177° | 2.80 |

**c1c[nH]c(CCCc2cccc3c[nH]nc23)c1**

| conformer | shape | relative energy (kcal/mol) |
| --- | --- | --- |
| 1 | N3-C4-C5-C6 -83°; C4-C5-C6-C7 72°; C5-C6-C7-C8 69°; C6-C7-C8-C9 78°; hydrogen bond N3-H···N15 2.00 Å | 0.00 |
| 2 | N3-C4-C5-C6 23°; C4-C5-C6-C7 62°; C5-C6-C7-C8 -164°; C6-C7-C8-C9 -112°; hydrogen bond N3-H···N15 2.11 Å | 0.83 |
| 3 | N3-C4-C5-C6 -108°; C4-C5-C6-C7 58°; C5-C6-C7-C8 55°; C6-C7-C8-C9 -121° | 3.03 |
| 4 | N3-C4-C5-C6 -115°; C4-C5-C6-C7 58°; C5-C6-C7-C8 57°; C6-C7-C8-C9 -118° | 3.07 |
| 5 | N3-C4-C5-C6 -58°; C4-C5-C6-C7 -60°; C5-C6-C7-C8 -62°; C6-C7-C8-C9 112° | 3.11 |

**c1c[nH]c(CCCc2ccco2)c1**

| conformer | shape | relative energy (kcal/mol) |
| --- | --- | --- |
| 1 | N3-C4-C5-C6 85°; C4-C5-C6-C7 -63°; C5-C6-C7-C8 -61°; C6-C7-C8-C9 -86° | 0.00 |
| 2 | N3-C4-C5-C6 -93°; C4-C5-C6-C7 57°; C5-C6-C7-C8 58°; C6-C7-C8-C9 -129° | 0.35 |
| 3 | N3-C4-C5-C6 65°; C4-C5-C6-C7 60°; C5-C6-C7-C8 61°; C6-C7-C8-C9 -119° | 1.03 |
| 4 | N3-C4-C5-C6 -64°; C4-C5-C6-C7 -61°; C5-C6-C7-C8 -179°; C6-C7-C8-C9 -116° | 1.81 |
| 5 | N3-C4-C5-C6 -74°; C4-C5-C6-C7 175°; C5-C6-C7-C8 -63°; C6-C7-C8-C9 119° | 1.91 |